Electron affinities of radicals, computed (isolated molecules, 298.15 K, from a machine-learned potential, ±0.5 kcal/mol)

{"radical": "CC(C)(C)C1C[N]1", "anion": "CC(C)(C)C1C[N-]1", "electron_affinity_kcal_per_mol": 22.0}
{"radical": "CN(C)CN(C)C=Cc1ccc([NH])cc1", "anion": "CN(C)CN(C)C=Cc1ccc([NH-])cc1", "electron_affinity_kcal_per_mol": 33.8}